# Calculated conformers (gas phase, atoms numbered as in the SMILES, hydrogens last, ±0.4 kJ/mol)

## CS[C@H]1O[C@]2(C)C[C@H](CO)CC[C@H](CO)[C@H]2[C@H]1N

conformer: shape | relative energy (kJ/mol)
1: C1-S2-C3-O4 69°; C7-C8-C9-O10 170°; C8-C9-O10-H31 179°; C12-C13-C14-O15 -66°; C13-C14-O15-H39 68° | 0.0
2: C1-S2-C3-O4 166°; C7-C8-C9-O10 172°; C8-C9-O10-H31 -69°; C12-C13-C14-O15 175°; C13-C14-O15-H39 -16°; hydrogen bond O15-H···N18 1.98 Å | 0.2
3: C1-S2-C3-O4 -39°; C7-C8-C9-O10 59°; C8-C9-O10-H31 -178°; C12-C13-C14-O15 -64°; C13-C14-O15-H39 69° | 7.3
4: C1-S2-C3-O4 73°; C7-C8-C9-O10 172°; C8-C9-O10-H31 180°; C12-C13-C14-O15 66°; C13-C14-O15-H39 -174° | 8.2
5: C1-S2-C3-O4 67°; C7-C8-C9-O10 172°; C8-C9-O10-H31 -68°; C12-C13-C14-O15 -65°; C13-C14-O15-H39 177° | 9.8

## CS[C@H]1OC[C@@H](C(C)(C)C)[C@H](C#Cc2ncsc2/C=N/O)O1

1: C1-S2-C3-O4 174°; C5-C6-C7-C8 172°; S17-C18-C19-N20 0°; C19-N20-O21-H42 180° | 0.0
2: C1-S2-C3-O4 174°; C5-C6-C7-C8 -52°; S17-C18-C19-N20 -1°; C19-N20-O21-H42 -180°; S2 on C3 equatorial; C7 on C6 axial; C12 on C11 axial | 0.0
3: C1-S2-C3-O4 62°; C5-C6-C7-C8 -170°; S17-C18-C19-N20 1°; C19-N20-O21-H42 -180° | 2.0
4: C1-S2-C3-O4 57°; C5-C6-C7-C8 -66°; S17-C18-C19-N20 -169°; C19-N20-O21-H42 177° | 3.8
5: C1-S2-C3-O4 52°; C5-C6-C7-C8 50°; S17-C18-C19-N20 0°; C19-N20-O21-H42 180° | 7.0

## CS[C@H]1OC[C@H](C)C[C@@]1(C(N)=O)[C@H](COc1cocc1N)C(C)=O

1: C1-S2-C3-O4 73°; C8-C9-C10-N11 120°; C9-C10-N11-H37 -21°; C8-C9-C13-C14 82°; C9-C13-C14-O15 176°; S2 on C3 equatorial; C7 on C6 equatorial; C10 on C9 equatorial; C13 on C9 axial; hydrogen bond N11-H···O24 1.88 Å | 0.0
2: C1-S2-C3-O4 63°; C8-C9-C10-N11 -166°; C9-C10-N11-H37 -18°; C8-C9-C13-C14 -68°; C9-C13-C14-O15 -80°; hydrogen bond N11-H···O24 1.94 Å; hydrogen bond N21-H···O12 1.98 Å | 0.4
3: C1-S2-C3-O4 64°; C8-C9-C10-N11 -174°; C9-C10-N11-H37 -177°; C8-C9-C13-C14 -81°; C9-C13-C14-O15 168°; hydrogen bond N11-H···O24 1.90 Å | 2.0
4: C1-S2-C3-O4 63°; C8-C9-C10-N11 -177°; C9-C10-N11-H37 -178°; C8-C9-C13-C14 -83°; C9-C13-C14-O15 63°; hydrogen bond N11-H···O24 1.92 Å | 10.4
5: C1-S2-C3-O4 66°; C8-C9-C10-N11 -64°; C9-C10-N11-H37 1°; C8-C9-C13-C14 77°; C9-C13-C14-O15 177°; S2 on C3 equatorial; C7 on C6 equatorial; C10 on C9 equatorial; C13 on C9 axial | 11.9

## CS[C@H]1OC[C@H](C)C[C@@]1(C(N)=O)[C@@H](COc1cocc1N)C(C)=O

1: C1-S2-C3-O4 63°; C8-C9-C10-N11 -129°; C9-C10-N11-H37 -177°; C8-C9-C13-C14 -151°; C9-C13-C14-O15 -174°; S2 on C3 equatorial; C7 on C6 equatorial; C10 on C9 equatorial; C13 on C9 axial | 0.0
2: C1-S2-C3-O4 70°; C8-C9-C10-N11 -164°; C9-C10-N11-H37 -180°; C8-C9-C13-C14 -70°; C9-C13-C14-O15 -173°; S2 on C3 equatorial; C7 on C6 equatorial; C10 on C9 equatorial; C13 on C9 axial | 5.0
3: C1-S2-C3-O4 72°; C8-C9-C10-N11 -81°; C9-C10-N11-H37 -1°; C8-C9-C13-C14 71°; C9-C13-C14-O15 -48°; hydrogen bond N11-H···O4 1.92 Å | 16.0
4: C1-S2-C3-O4 58°; C8-C9-C10-N11 40°; C9-C10-N11-H37 170°; C8-C9-C13-C14 -162°; C9-C13-C14-O15 -167°; hydrogen bond N11-H···O24 1.99 Å | 19.2
5: C1-S2-C3-O4 59°; C8-C9-C10-N11 -127°; C9-C10-N11-H37 175°; C8-C9-C13-C14 177°; C9-C13-C14-O15 -177°; hydrogen bond N11-H···O4 2.08 Å | 22.8

## CS[C@H]1OC[C@@H](C)C[C@]1(C(N)=O)[C@H](COc1cocc1N)C(C)=O

1: C1-S2-C3-O4 74°; C8-C9-C10-N11 133°; C9-C10-N11-H37 -178°; C8-C9-C13-C14 47°; C9-C13-C14-O15 -87°; S2 on C3 equatorial; C7 on C6 axial; C10 on C9 axial; C13 on C9 equatorial | 0.0
2: C1-S2-C3-O4 65°; C8-C9-C10-N11 149°; C9-C10-N11-H37 -18°; C8-C9-C13-C14 46°; C9-C13-C14-O15 169° | 11.9
3: C1-S2-C3-O4 62°; C8-C9-C10-N11 90°; C9-C10-N11-H37 179°; C8-C9-C13-C14 -90°; C9-C13-C14-O15 63°; hydrogen bond N11-H···O4 2.06 Å | 19.2
4: C1-S2-C3-O4 74°; C8-C9-C10-N11 -13°; C9-C10-N11-H37 175°; C8-C9-C13-C14 54°; C9-C13-C14-O15 173°; S2 on C3 equatorial; C7 on C6 axial; C10 on C9 axial; C13 on C9 equatorial | 23.7
5: C1-S2-C3-O4 -23°; C8-C9-C10-N11 164°; C9-C10-N11-H37 5°; C8-C9-C13-C14 -169°; C9-C13-C14-O15 179°; S2 on C3 equatorial; C7 on C6 axial; C10 on C9 axial; C13 on C9 equatorial | 41.9

## CS[C@H]1OCC[C@@H](C(=O)N[C@H]2Cc3ccccc3N2)CO1

1: C1-S2-C3-O4 176°; C6-C7-C8-O9 51°; C7-C8-N10-C11 177°; C8-N10-C11-C12 175° | 0.0
2: C1-S2-C3-O4 176°; C6-C7-C8-O9 -137°; C7-C8-N10-C11 170°; C8-N10-C11-C12 176° | 4.7
3: C1-S2-C3-O4 -15°; C6-C7-C8-O9 51°; C7-C8-N10-C11 176°; C8-N10-C11-C12 175° | 9.6
4: C1-S2-C3-O4 49°; C6-C7-C8-O9 39°; C7-C8-N10-C11 179°; C8-N10-C11-C12 172° | 14.3
5: C1-S2-C3-O4 52°; C6-C7-C8-O9 38°; C7-C8-N10-C11 -178°; C8-N10-C11-C12 113° | 18.3